## Tautomeric equilibria (calculated, gas phase, 298.15 K, ±0.4 kcal/mol)

tautomer A: tautomer B, ΔH (A to B) (kcal/mol), ΔG (A to B) (kcal/mol)
N=C(Cc1cccs1)C1CCC1: NC(Cc1cccs1)=C1CCC1, 3.0, 2.6
N=C(Cc1cccs1)C1CCC1: NC(=Cc1cccs1)C1CCC1, -1.3, -1.2
N=C(Cc1cccs1)c1ccco1: NC(=Cc1cccs1)c1ccco1, -1.5, -1.5
N=C(N)CC=O: N=C(N)C=CO, 6.1, 6.5
N=C(N)CC=O: NC(N)=CC=O, -6.8, -6.0
N=C(N)C[N+](=O)[O-]: N=C(N)C=[N+]([O-])O, 5.5, 6.3